# Calculated enthalpies of isomers of C12H12N4O4S2 (isolated molecules, 298.15 K, from a machine-learned potential, ±0.014 eV)

isomer: ΔH relative to the lowest isomer listed (eV)
CS(=O)(=O)c1nsnc1/C=C\CCc1cncc([N+](=O)[O-])c1: 0.000
CS(=O)(=O)c1nsnc1/C=C/CCc1cncc([N+](=O)[O-])c1: 0.085